Calculated bond dissociation enthalpy by substituent (isolated molecules, 298.15 K, from a machine-learned potential, ±0.5 kcal/mol)

substituent,molecule,product,bond dissociation enthalpy (kcal/mol)
nitro,NC(Br)C(=O)NC[N+](=O)[O-],N[C](Br)C(=O)NC[N+](=O)[O-] + [H],84.1
bromo,NC(Br)C(=O)NCBr,N[C](Br)C(=O)NCBr + [H],84.5
chloro,NC(Br)C(=O)NCCl,N[C](Br)C(=O)NCCl + [H],84.7
amino,NCNC(=O)C(N)Br,NCNC(=O)[C](N)Br + [H],84.8
hydroxy,NC(Br)C(=O)NCO,N[C](Br)C(=O)NCO + [H],85.1
acetoxy,CC(=O)OCNC(=O)C(N)Br,CC(=O)OCNC(=O)[C](N)Br + [H],85.5
acetamido,CC(=O)NCNC(=O)C(N)Br,CC(=O)NCNC(=O)[C](N)Br + [H],85.5
carbamoyl,NC(=O)CNC(=O)C(N)Br,N[C](Br)C(=O)NCC(N)=O + [H],85.6
trifluoromethyl,NC(Br)C(=O)NCC(F)(F)F,N[C](Br)C(=O)NCC(F)(F)F + [H],85.7
mercapto,NC(Br)C(=O)NCS,N[C](Br)C(=O)NCS + [H],85.8
methylsulfonyl,CS(=O)(=O)CNC(=O)C(N)Br,CS(=O)(=O)CNC(=O)[C](N)Br + [H],86.1
formyl,NC(Br)C(=O)NCC=O,N[C](Br)C(=O)NCC=O + [H],86.2
tert-butyl,CC(C)(C)CNC(=O)C(N)Br,CC(C)(C)CNC(=O)[C](N)Br + [H],86.2
dimethylamino,CN(C)CNC(=O)C(N)Br,CN(C)CNC(=O)[C](N)Br + [H],86.3
carboxy,NC(Br)C(=O)NCC(=O)O,N[C](Br)C(=O)NCC(=O)O + [H],86.3
ethyl,CCCNC(=O)C(N)Br,CCCNC(=O)[C](N)Br + [H],86.3
cyclopropyl,NC(Br)C(=O)NCC1CC1,N[C](Br)C(=O)NCC1CC1 + [H],86.5
acetyl,CC(=O)CNC(=O)C(N)Br,CC(=O)CNC(=O)[C](N)Br + [H],86.5
methoxy,COCNC(=O)C(N)Br,COCNC(=O)[C](N)Br + [H],86.5
4-(trifluoromethyl)phenyl,NC(Br)C(=O)NCc1ccc(C(F)(F)F)cc1,N[C](Br)C(=O)NCc1ccc(C(F)(F)F)cc1 + [H],86.5
ethynyl,C#CCNC(=O)C(N)Br,C#CCNC(=O)[C](N)Br + [H],86.6
vinyl,C=CCNC(=O)C(N)Br,C=CCNC(=O)[C](N)Br + [H],86.7
phenyl,NC(Br)C(=O)NCc1ccccc1,N[C](Br)C(=O)NCc1ccccc1 + [H],86.8
H,CNC(=O)C(N)Br,CNC(=O)[C](N)Br + [H],86.8
methylthio,CSCNC(=O)C(N)Br,CSCNC(=O)[C](N)Br + [H],86.8
4-methylphenyl,Cc1ccc(CNC(=O)C(N)Br)cc1,Cc1ccc(CNC(=O)[C](N)Br)cc1 + [H],86.8
methyl,CCNC(=O)C(N)Br,CCNC(=O)[C](N)Br + [H],86.9
benzyl,NC(Br)C(=O)NCCc1ccccc1,N[C](Br)C(=O)NCCc1ccccc1 + [H],87.0
aminomethyl,NCCNC(=O)C(N)Br,NCCNC(=O)[C](N)Br + [H],87.1
isopropyl,CC(C)CNC(=O)C(N)Br,CC(C)CNC(=O)[C](N)Br + [H],87.1
hydroxymethyl,NC(Br)C(=O)NCCO,N[C](Br)C(=O)NCCO + [H],87.3
methoxycarbonyl,COC(=O)CNC(=O)C(N)Br,COC(=O)CNC(=O)[C](N)Br + [H],87.4
cyano,N#CCNC(=O)C(N)Br,N#CCNC(=O)[C](N)Br + [H],88.5
fluoro,NC(Br)C(=O)NCF,N[C](Br)C(=O)NCF + [H],89.9